Geometry and vibrations, computed (isolated molecules, Å, at the energy minimum)

CP(C)CC(=O)C1CCC1, C8H15OP:

Frequencies (harmonic, cm-1): 34, 36, 59, 120, 134, 170, 185, 202, 220, 263, 284, 296, 401, 550, 598, 660, 701, 729, 733, 769, 796, 815, 845, 893, 899, 938, 940, 946, 967, 970, 1029, 1038, 1096, 1138, 1190, 1207, 1215, 1240, 1256, 1263, 1280, 1283, 1318, 1334, 1391, 1453, 1464, 1468, 1476, 1479, 1485, 1493, 1518, 1753, 3026, 3029, 3038, 3059, 3063, 3069, 3079, 3107, 3116, 3117, 3119, 3128, 3130, 3134, 3143
Zero-point energy: 564 kJ/mol
Entropy at 298.15 K (vibrations below 60 cm^-1 counted as 60): 459.9 J/(mol K)
Rotational constants (GHz): 2.419, 0.564, 0.514

25
CP(C)CC(=O)C1CCC1 C8H15OP
C 2.804 0.554 -1.282
P 1.867 1.073 0.206
C 3.162 0.826 1.483
C 0.907 -0.491 0.501
C -0.194 -0.607 -0.521
O -0.031 -1.218 -1.557
C -1.489 0.071 -0.180
C -2.403 -0.690 0.826
C -3.612 -0.241 -0.025
C -2.642 0.029 -1.195
H 3.524 1.330 -1.538
H 2.118 0.430 -2.119
H 3.330 -0.387 -1.119
H 2.729 0.936 2.476
H 3.928 1.592 1.365
H 3.629 -0.157 1.401
H 0.486 -0.421 1.506
H 1.568 -1.356 0.431
H -1.286 1.081 0.184
H -2.242 -1.765 0.754
H -2.368 -0.387 1.870
H -4.409 -0.963 -0.182
H -4.038 0.683 0.361
H -2.529 -0.837 -1.845
H -2.808 0.916 -1.802

CP(C)CC(=O)Cl, C4H8ClOP:

Frequencies (harmonic, cm-1): 37, 96, 155, 189, 218, 238, 258, 313, 372, 448, 541, 651, 683, 729, 745, 788, 845, 924, 941, 974, 1032, 1191, 1220, 1327, 1341, 1450, 1462, 1468, 1478, 1480, 1826, 3033, 3035, 3075, 3121, 3124, 3130, 3133, 3152
Zero-point energy: 300 kJ/mol
Entropy at 298.15 K (vibrations below 60 cm^-1 counted as 60): 393.2 J/(mol K)
Rotational constants (GHz): 2.754, 1.210, 1.026

15
CP(C)CC(=O)Cl C4H8ClOP
C -1.481 0.274 0.880
P -0.710 0.638 -0.744
C 0.710 1.654 -0.189
C 0.158 -0.970 -1.140
C 0.959 -1.515 -0.009
O 2.044 -1.176 0.330
Cl 0.081 -2.771 0.931
H -1.977 1.185 1.215
H -0.765 -0.036 1.641
H -2.239 -0.500 0.769
H 1.362 1.869 -1.034
H 1.294 1.178 0.598
H 0.316 2.601 0.181
H -0.590 -1.686 -1.469
H 0.838 -0.744 -1.960